**Computed conformers of Fc1cnsc1S (isolated molecules, atoms numbered as in the SMILES, hydrogens last, ±0.4 kJ/mol)**

{"conformer": "1", "shape": "S5-C6-S7-H9 179°", "energy_above_the_lowest_kj_per_mol": 0.00}
{"conformer": "2", "shape": "S5-C6-S7-H9 1°", "energy_above_the_lowest_kj_per_mol": 2.00}